# Calculated reaction enthalpies from bond strengths (isolated molecules, 298.15 K, bond dissociation enthalpies in kJ/mol, from a machine-learned potential, ±2 kJ/mol)

CCOc1ncsn1 + hydrogen, [H][H] → Oc1ncsn1 + ethane, CC: ΔH -69.8 kJ/mol
  broken: O-C in CCOc1ncsn1 309.1, H-H in hydrogen, [H][H] 435.4
  formed: O-H in Oc1ncsn1 391.5, C-H in ethane, CC 422.8

CCOc1nnc(N)s1 + hydrogen fluoride, F → fluoromethane, CF + COc1nnc(N)s1: ΔH 72.4 kJ/mol
  broken: C-C in CCOc1nnc(N)s1 381.6, F-H in hydrogen fluoride, F 570.3
  formed: C-F in fluoromethane, CF 461.5, C-H in COc1nnc(N)s1 418.0

CCOc1nnco1 + water, O → Oc1nnco1 + ethanol, CCO: ΔH 24.5 kJ/mol
  broken: C-O in CCOc1nnco1 480.7, O-H in water, O 496.4
  formed: C-O in Oc1nnco1 514.1, O-H in ethanol, CCO 438.5